Calculated isomers of C11H20O3 (isolated molecules, 298.15 K, machine-learned potential, ±0.2 kcal/mol)

isomer: relative enthalpy (kcal/mol)
C[C@H](C[C@H]1CO1)OC(=O)CC(C)(C)C: 0.0
C[C@H](C[C@@H]1CO1)OC(=O)CC(C)(C)C: 0.1